Electron affinities of radicals, computed (gas phase, 298.15 K, machine-learned potential, ±0.6 kcal/mol)

radical: anion | electron affinity (kcal/mol)
CCC[N]C(=O)c1cccc(N)c1: CCC[N-]C(=O)c1cccc(N)c1 | 65.9
CCCNC(=O)c1cccc([NH])c1: CCCNC(=O)c1cccc([NH-])c1 | 44.5
CCC[N]C(=O)c1cccc(NC(C)=O)c1: CCC[N-]C(=O)c1cccc(NC(C)=O)c1 | 70.2
CCCNC(=O)c1cccc([N]C(C)=O)c1: CCCNC(=O)c1cccc([N-]C(C)=O)c1 | 68.6
[CH2]C(=O)Nc1cccc(C(=O)NCCC)c1: [CH2-]C(=O)Nc1cccc(C(=O)NCCC)c1 | 50.5
CCC[N]C(=O)c1cccc(OC)c1: CCC[N-]C(=O)c1cccc(OC)c1 | 66.8
CCC[N]C(=O)c1cccc(S(C)(=O)=O)c1: CCC[N-]C(=O)c1cccc(S(C)(=O)=O)c1 | 75.8
[CH2]S(=O)(=O)c1cccc(C(=O)NCCC)c1: [CH2-]S(=O)(=O)c1cccc(C(=O)NCCC)c1 | 59.6
CCC[N]C(=O)c1cccc(S)c1: CCC[N-]C(=O)c1cccc(S)c1 | 70.0
CCCNC(=O)c1cccc([S])c1: CCCNC(=O)c1cccc([S-])c1 | 60.7
CCC[N]C(=O)c1cccc(SC)c1: CCC[N-]C(=O)c1cccc(SC)c1 | 68.9
CCC[N]C(=O)c1cccc([N+](=O)[O-])c1: CCC[N-]C(=O)c1cccc([N+](=O)[O-])c1 | 76.6
CC[N]C(=O)c1cccc(Br)c1: CC[N-]C(=O)c1cccc(Br)c1 | 72.0